Conformers (calculated, isolated molecules, atoms numbered as in the SMILES, hydrogens last, machine-learned potential, ±0.4 kJ/mol):

COC/C=C\COO

conformer	shape	ΔE (kJ/mol)
1	C1-O2-C3-C4 179°; O2-C3-C4-C5 -87°; C4-C5-C6-O7 25°; C5-C6-O7-O8 69°; C6-O7-O8-H18 -98°; hydrogen bond O8-H···O2 1.83 Å	0.0
2	C1-O2-C3-C4 -66°; O2-C3-C4-C5 -83°; C4-C5-C6-O7 18°; C5-C6-O7-O8 73°; C6-O7-O8-H18 -103°; hydrogen bond O8-H···O2 1.82 Å	4.2
3	C1-O2-C3-C4 176°; O2-C3-C4-C5 -101°; C4-C5-C6-O7 89°; C5-C6-O7-O8 -79°; C6-O7-O8-H18 78°; hydrogen bond O8-H···O2 2.17 Å	8.4
4	C1-O2-C3-C4 -71°; O2-C3-C4-C5 134°; C4-C5-C6-O7 -116°; C5-C6-O7-O8 72°; C6-O7-O8-H18 -93°	13.1
5	C1-O2-C3-C4 -177°; O2-C3-C4-C5 -136°; C4-C5-C6-O7 -100°; C5-C6-O7-O8 70°; C6-O7-O8-H18 -96°	13.5

COc1ccc(/C=C/COO)cc1

conformer	shape	ΔE (kJ/mol)
1	C1-O2-C3-C4 0°; C5-C6-C7-C8 -175°; C7-C8-C9-O10 -112°; C8-C9-O10-O11 72°; C9-O10-O11-H23 -87°	0.0
2	C1-O2-C3-C4 1°; C5-C6-C7-C8 -12°; C7-C8-C9-O10 113°; C8-C9-O10-O11 -71°; C9-O10-O11-H23 85°	1.0
3	C1-O2-C3-C4 -180°; C5-C6-C7-C8 -4°; C7-C8-C9-O10 117°; C8-C9-O10-O11 172°; C9-O10-O11-H23 118°	4.1
4	C1-O2-C3-C4 0°; C5-C6-C7-C8 7°; C7-C8-C9-O10 -118°; C8-C9-O10-O11 -172°; C9-O10-O11-H23 -116°	4.8